Calculated deprotonation enthalpies (isolated molecules, 298.15 K, ±2 kJ/mol)

**O=C(CC1CO1)SCc1ccc(C(F)(F)F)cc1**

| ion formed | atom | deprotonation enthalpy (kJ/mol) |
| --- | --- | --- |
| O=C([CH-]C1CO1)SCc1ccc(C(F)(F)F)cc1 | C | 1435 |

**COc1csc(NC(C)=O)n1**

| ion formed | atom | deprotonation enthalpy (kJ/mol) |
| --- | --- | --- |
| COc1csc([N-]C(C)=O)n1 | N | 1413 |
| [CH2-]C(=O)Nc1nc(OC)cs1 | C | 1503 |

**c1ccc(Cc2c[nH]c(-c3ccccc3)n2)cc1**

| ion formed | atom | deprotonation enthalpy (kJ/mol) |
| --- | --- | --- |
| c1ccc(Cc2c[n-]c(-c3ccccc3)n2)cc1 | N | 1420 |

**COC(=O)COC(=O)C(O)C(C)=O**

| ion formed | atom | deprotonation enthalpy (kJ/mol) |
| --- | --- | --- |
| [CH2-]C(=O)C(O)C(=O)OCC(=O)OC | C | 1473 |
| COC(=O)[CH-]OC(=O)C(O)C(C)=O | C | 1495 |
| COC(=O)COC(=O)C([O-])C(C)=O | O | 1500 |

**C#Cc1conn1**

| ion formed | atom | deprotonation enthalpy (kJ/mol) |
| --- | --- | --- |
| [C-]#Cc1conn1 | C | 1516 |

**O=CCOC[N+](=O)[O-]**

| ion formed | atom | deprotonation enthalpy (kJ/mol) |
| --- | --- | --- |
| O=C[CH-]OC[N+](=O)[O-] | C | 1454 |
| O=CCO[CH-][N+](=O)[O-] | C | 1462 |

**CC(C)C1CC(c2ccccc2)CCC1=O**

| ion formed | atom | deprotonation enthalpy (kJ/mol) |
| --- | --- | --- |
| CC(C)[C-]1CC(c2ccccc2)CCC1=O | C | 1515 |
| CC(C)C1CC(c2ccccc2)C[CH-]C1=O | C | 1519 |

**COC(=O)c1ccc(OC(C)=O)cc1**

| ion formed | atom | deprotonation enthalpy (kJ/mol) |
| --- | --- | --- |
| [CH2-]C(=O)Oc1ccc(C(=O)OC)cc1 | C | 1489 |